# Vibrations of CC(=O)Oc1cc2ccc(O)cc2o1, C10H8O4, computed (gas phase, harmonic)

Frequencies (harmonic, cm-1): 36, 54, 87, 126, 136, 212, 253, 304, 308, 311, 386, 392, 442, 476, 506, 579, 590, 629, 646, 657, 745, 751, 780, 797, 819, 855, 861, 930, 942, 964, 999, 1044, 1071, 1135, 1160, 1165, 1212, 1229, 1251, 1320, 1324, 1355, 1388, 1412, 1480, 1485, 1487, 1544, 1643, 1650, 1682, 1832, 3068, 3144, 3170, 3187, 3203, 3227, 3315, 3850
Zero-point energy: 102.4 kcal/mol
Entropy at 298.15 K (vibrations below 60 cm^-1 counted as 60): 453.5 J/(mol K)
Rotational constants (GHz): 2.625, 0.324, 0.289